Enthalpies of homolysis, computed (isolated molecules, 298.15 K, some bonds left out, ±1.9 kJ/mol):

CSc1c[nH]cn1:

bond: radicals formed; enthalpy of homolysis (kJ/mol)
C-H: CSc1[c][nH]cn1 + [H]; 508
C-H: CSc1c[nH][c]n1 + [H]; 487
C-H: [CH2]Sc1c[nH]cn1 + [H]; 397
C-S: C[S] + [c]1c[nH]cn1; 382
N-H: CSC1=C[N]C=N1 + [H]; 359
C-S: [CH3] + [S]c1c[nH]cn1; 274

NCC1CN=NN1:

N-H: [NH]CC1CN=NN1 + [H]; 419
N-H: NCC1CN=N[N]1 + [H]; 390
C-H: N[CH]C1CN=NN1 + [H]; 384
C-H: NC[C]1CN=NN1 + [H]; 382
C-N: [NH2] + [CH2]C1CN=NN1; 367
C-H: NCC1[CH]N=NN1 + [H]; 350
C-C: [CH2]N + [CH]1CN=NN1; 319

CS(=O)CC=S:

C-H: [CH2]S(=O)CC=S + [H]; 425
C-H: CS(=O)C[C]=S + [H]; 381
C-C: [CH2]S(C)=O + [CH]=S; 353
C-H: CS(=O)[CH]C=S + [H]; 339
C-S: [CH3] + O=[S]CC=S; 231
C-S: C[S]=O + [CH2]C=S; 141

CSc1nnno1:

C-H: [CH2]Sc1nnno1 + [H]; 408
C-S: [CH3] + [S]c1nnno1; 327

CN(C)CP(C)(C)=O:

C-H: [CH2]P(C)(=O)CN(C)C + [H]; 430
C-H: [CH2]N(C)CP(C)(C)=O + [H]; 388
C-H: CN(C)[CH]P(C)(C)=O + [H]; 366
C-P: CN(C)C[P](C)=O + [CH3]; 360
C-N: C[N]C + [CH2]P(C)(C)=O; 326
C-N: [CH3] + C[N]CP(C)(C)=O; 321
C-P: [CH2]N(C)C + C[P](C)=O; 314

CS(=O)(=O)C(O)CC=O:

O-H: CS(=O)(=O)C([O])CC=O + [H]; 455
C-H: [CH2]S(=O)(=O)C(O)CC=O + [H]; 438
C-O: CS(=O)(=O)[CH]CC=O + [OH]; 403
C-H: CS(=O)(=O)[C](O)CC=O + [H]; 385
C-H: CS(=O)(=O)C(O)[CH]C=O + [H]; 385
C-H: CS(=O)(=O)C(O)C[C]=O + [H]; 382
C-C: [CH2]C(O)S(C)(=O)=O + [CH]=O; 346
C-C: CS(=O)(=O)[CH]O + [CH2]C=O; 329
C-S: [CH3] + O=CCC(O)[S](=O)=O; 300
C-S: C[S](=O)=O + O=CC[CH]O; 281

COc1ccc(C)nc1:

C-H: COc1c[c]c(C)nc1 + [H]; 469
C-C: COc1cc[c]nc1 + [CH3]; 418
C-H: [CH2]c1ccc(OC)cn1 + [H]; 377
C-O: [CH3] + Cc1ccc([O])cn1; 268

O=[N+]([O-])c1nc(O)cs1:

C-H: O=[N+]([O-])c1nc(O)[c]s1 + [H]; 504
C-O: O=[N+]([O-])c1n[c]cs1 + [OH]; 487
O-H: [O]c1csc([N+](=O)[O-])n1 + [H]; 369
C-N: O=[N+][O-] + Oc1cs[c]n1; 278